## Calculated conformers (gas phase, atoms numbered as in the SMILES, hydrogens last, ±0.4 kJ/mol)

### OC[C@H](CNc1cccnn1)[C@@H]1CCCOC1

| conformer | shape | ΔE (kJ/mol) |
| --- | --- | --- |
| 1 | H18-O1-C2-C3 71°; O1-C2-C3-C4 -140°; C2-C3-C4-N5 139°; C3-C4-N5-C6 -66°; C4-N5-C6-C7 168°; C3 on C12 axial | 0.0 |
| 2 | H18-O1-C2-C3 174°; O1-C2-C3-C4 44°; C2-C3-C4-N5 46°; C3-C4-N5-C6 68°; C4-N5-C6-C7 -168°; C3 on C12 axial | 0.8 |
| 3 | H18-O1-C2-C3 -64°; O1-C2-C3-C4 -166°; C2-C3-C4-N5 180°; C3-C4-N5-C6 -160°; C4-N5-C6-C7 31°; C3 on C12 axial; hydrogen bond O1-H···O16 1.83 Å | 2.7 |
| 4 | H18-O1-C2-C3 74°; O1-C2-C3-C4 78°; C2-C3-C4-N5 -50°; C3-C4-N5-C6 174°; C4-N5-C6-C7 -170°; hydrogen bond O1-H···O16 1.98 Å; hydrogen bond N5-H···O1 2.05 Å | 6.5 |
| 5 | H18-O1-C2-C3 77°; O1-C2-C3-C4 -50°; C2-C3-C4-N5 -42°; C3-C4-N5-C6 -173°; C4-N5-C6-C7 -25°; C3 on C12 axial | 11.1 |

### OC[C@H](CNc1nc2c([nH]1)COCC2)n1ccnn1

| conformer | shape | ΔE (kJ/mol) |
| --- | --- | --- |
| 1 | H20-O1-C2-C3 -80°; O1-C2-C3-C4 56°; C2-C3-C4-N5 64°; C3-C4-N5-C6 -100°; C4-N5-C6-N7 18°; hydrogen bond O1-H···N7 1.86 Å | 0.0 |
| 2 | H20-O1-C2-C3 56°; O1-C2-C3-C4 54°; C2-C3-C4-N5 61°; C3-C4-N5-C6 -114°; C4-N5-C6-N7 -142°; hydrogen bond O1-H···N19 2.00 Å; hydrogen bond N10-H···O1 1.89 Å | 2.9 |
| 3 | H20-O1-C2-C3 -38°; O1-C2-C3-C4 66°; C2-C3-C4-N5 -57°; C3-C4-N5-C6 -107°; C4-N5-C6-N7 -151°; hydrogen bond N10-H···N19 2.08 Å | 15.2 |
| 4 | H20-O1-C2-C3 -174°; O1-C2-C3-C4 53°; C2-C3-C4-N5 169°; C3-C4-N5-C6 -69°; C4-N5-C6-N7 -12° | 18.6 |
| 5 | H20-O1-C2-C3 -80°; O1-C2-C3-C4 55°; C2-C3-C4-N5 164°; C3-C4-N5-C6 -71°; C4-N5-C6-N7 -13° | 19.7 |

### OCC(CO)c1ccncn1

| conformer | shape | ΔE (kJ/mol) |
| --- | --- | --- |
| 1 | H12-O1-C2-C3 51°; O1-C2-C3-C4 -69°; C2-C3-C4-O5 58°; C3-C4-O5-H18 64°; C2-C3-C6-C7 75°; hydrogen bond O1-H···O5 2.00 Å; hydrogen bond O5-H···N11 2.02 Å | 0.0 |
| 2 | H12-O1-C2-C3 -73°; O1-C2-C3-C4 46°; C2-C3-C4-O5 44°; C3-C4-O5-H18 59°; C2-C3-C6-C7 96°; hydrogen bond O5-H···N11 2.13 Å | 2.4 |
| 3 | H12-O1-C2-C3 -59°; O1-C2-C3-C4 -53°; C2-C3-C4-O5 -169°; C3-C4-O5-H18 -171°; C2-C3-C6-C7 149°; hydrogen bond O1-H···N11 2.06 Å | 6.6 |

### OC[C@H](CS[C@H]1CCCCCN1B(O)O)[C@H]1CCCNC1

| conformer | shape | ΔE (kJ/mol) |
| --- | --- | --- |
| 1 | H22-O1-C2-C3 172°; O1-C2-C3-C4 -177°; C2-C3-C4-S5 63°; C3-C4-S5-C6 -101°; C4-S5-C6-C7 172°; C3 on C16 axial | 0.0 |
| 2 | H22-O1-C2-C3 77°; O1-C2-C3-C4 -164°; C2-C3-C4-S5 61°; C3-C4-S5-C6 61°; C4-S5-C6-C7 156°; C3 on C16 equatorial; hydrogen bond O1-H···O14 2.18 Å | 3.5 |
| 3 | H22-O1-C2-C3 -178°; O1-C2-C3-C4 -150°; C2-C3-C4-S5 -57°; C3-C4-S5-C6 -98°; C4-S5-C6-C7 -179° | 15.6 |
| 4 | H22-O1-C2-C3 -168°; O1-C2-C3-C4 67°; C2-C3-C4-S5 60°; C3-C4-S5-C6 164°; C4-S5-C6-C7 50° | 27.5 |
| 5 | H22-O1-C2-C3 -75°; O1-C2-C3-C4 38°; C2-C3-C4-S5 55°; C3-C4-S5-C6 -173°; C4-S5-C6-C7 74° | 36.6 |

### OC[C@H](CS[C@@H]1CCCCCN1B(O)O)[C@@H]1CCCNC1

| conformer | shape | ΔE (kJ/mol) |
| --- | --- | --- |
| 1 | H22-O1-C2-C3 -180°; O1-C2-C3-C4 -151°; C2-C3-C4-S5 -65°; C3-C4-S5-C6 104°; C4-S5-C6-C7 -173°; C3 on C16 equatorial | 0.0 |
| 2 | H22-O1-C2-C3 -170°; O1-C2-C3-C4 50°; C2-C3-C4-S5 63°; C3-C4-S5-C6 75°; C4-S5-C6-C7 -173° | 6.9 |
| 3 | H22-O1-C2-C3 61°; O1-C2-C3-C4 -83°; C2-C3-C4-S5 49°; C3-C4-S5-C6 95°; C4-S5-C6-C7 -60° | 12.8 |
| 4 | H22-O1-C2-C3 -52°; O1-C2-C3-C4 -73°; C2-C3-C4-S5 61°; C3-C4-S5-C6 163°; C4-S5-C6-C7 -173° | 28.0 |

### OC[C@H](Cc1nnon1)OC(F)(F)F

| conformer | shape | ΔE (kJ/mol) |
| --- | --- | --- |
| 1 | H15-O1-C2-C3 91°; O1-C2-C3-C4 -49°; C2-C3-C4-C5 -53°; C3-C4-C5-N6 -101°; C2-C3-O10-C11 -135° | 0.0 |
| 2 | H15-O1-C2-C3 -63°; O1-C2-C3-C4 -177°; C2-C3-C4-C5 67°; C3-C4-C5-N6 63°; C2-C3-O10-C11 -138° | 0.7 |
| 3 | H15-O1-C2-C3 -172°; O1-C2-C3-C4 -61°; C2-C3-C4-C5 176°; C3-C4-C5-N6 -66°; C2-C3-O10-C11 -110° | 1.2 |
| 4 | H15-O1-C2-C3 -175°; O1-C2-C3-C4 -61°; C2-C3-C4-C5 178°; C3-C4-C5-N6 95°; C2-C3-O10-C11 -112° | 4.0 |
| 5 | H15-O1-C2-C3 175°; O1-C2-C3-C4 50°; C2-C3-C4-C5 62°; C3-C4-C5-N6 58°; C2-C3-O10-C11 -107° | 5.6 |